Bond lengths and angles of O=[N+]([O-])CO, computed (isolated molecules, atoms numbered as in the SMILES, hydrogens last):

| bond | length (Å) |
| --- | --- |
| O1=N2 | 1.216 |
| N2-O3 | 1.220 |
| N2-C4 | 1.514 |
| C4-O5 | 1.371 |
| C4-H6 | 1.083 |
| C4-H7 | 1.092 |
| O5-H8 | 0.963 |

| angle | value (degrees) |
| --- | --- |
| O1-N2-O3 | 126.4 |
| O1-N2-C4 | 116.8 |
| O3-N2-C4 | 116.7 |
| N2-C4-O5 | 111.2 |